# Electron affinities of radicals, calculated (isolated molecules, 298.15 K, from a machine-learned potential, ±1.8 kJ/mol)

{"radical": "CSc1ccncc1[S]", "anion": "CSc1ccncc1[S-]", "electron_affinity_kj_per_mol": 255}
{"radical": "[C]#CC(Cl)CC", "anion": "[C-]#CC(Cl)CC", "electron_affinity_kj_per_mol": 328}
{"radical": "FC1=N[N]C=N1", "anion": "Fc1nc[n-]n1", "electron_affinity_kj_per_mol": 346}
{"radical": "[O]C(=O)C=CCF", "anion": "O=C([O-])C=CCF", "electron_affinity_kj_per_mol": 355}
{"radical": "[CH2]S(=O)(=O)C=CCO", "anion": "[CH2-]S(=O)(=O)C=CCO", "electron_affinity_kj_per_mol": 245}
{"radical": "CS(=O)(=O)C=CC[O]", "anion": "CS(=O)(=O)C=CC[O-]", "electron_affinity_kj_per_mol": 259}
{"radical": "[C]#CCC(=O)Cl", "anion": "[C-]#CCC(=O)Cl", "electron_affinity_kj_per_mol": 331}
{"radical": "C#C[CH]C(=O)Cl", "anion": "C#C[CH-]C(=O)Cl", "electron_affinity_kj_per_mol": 270}